**Calculated enthalpies of homolysis (gas phase, 298.15 K, some bonds left out, ±0.5 kcal/mol)**

CC(N)N=O

bond: radicals formed | enthalpy of homolysis (kcal/mol)
C-C: methyl radical, [CH3] + N[CH]N=O | 59.5
C-N: C[CH]N=O + amino radical, [NH2] | 59.9
C-N: C[CH]N + [N]=O | 37.6
C-H: C[C](N)N=O + hydrogen atom, [H] | 64.8
N-H: CC([NH])N=O + hydrogen atom, [H] | 102.5

O=[N+]([O-])C1CCCNC1

C-H: O=[N+]([O-])[C]1CCCNC1 + hydrogen atom, [H] | 95.7
C-H: O=[N+]([O-])C1[CH]CCNC1 + hydrogen atom, [H] | 98.8
C-H: O=[N+]([O-])C1C[CH]CNC1 + hydrogen atom, [H] | 100.3
C-H: O=[N+]([O-])C1CC[CH]NC1 + hydrogen atom, [H] | 93.0
N-H: O=[N+]([O-])C1CCC[N]C1 + hydrogen atom, [H] | 96.7
C-H: O=[N+]([O-])C1[CH]NCCC1 + hydrogen atom, [H] | 90.8
C-N: O=[N+][O-] + [CH]1CCCNC1 | 63.6

COC(=O)C1CCCC(N)C1

C-O: methyl radical, [CH3] + NC1CCCC(C([O])=O)C1 | 87.4
C-O: methoxy radical, C[O] + NC1CCCC([C]=O)C1 | 100.0
C-C: CO[C]=O + NC1C[CH]CCC1 | 92.7
C-N: COC(=O)C1C[CH]CCC1 + amino radical, [NH2] | 86.7
C-H: [CH2]OC(=O)C1CCCC(N)C1 + hydrogen atom, [H] | 99.3
C-H: COC(=O)[C]1CCCC(N)C1 + hydrogen atom, [H] | 90.8
C-H: COC(=O)C1[CH]CCC(N)C1 + hydrogen atom, [H] | 99.9
C-H: COC(=O)C1C[CH]CC(N)C1 + hydrogen atom, [H] | 99.2
C-H: COC(=O)C1CC[CH]C(N)C1 + hydrogen atom, [H] | 100.5
C-H: COC(=O)C1CCC[C](N)C1 + hydrogen atom, [H] | 91.1
N-H: COC(=O)C1CCCC([NH])C1 + hydrogen atom, [H] | 100.8
C-H: COC(=O)C1[CH]C(N)CCC1 + hydrogen atom, [H] | 101.1

C=C(COC=CO)[N+](=O)[O-]

C-C: C=[C][N+](=O)[O-] + [CH2]OC=CO | 104.5
C-O: [CH2]C(=C)[N+](=O)[O-] + [O]C=CO | 37.8
C-O: C=C(C[O])[N+](=O)[O-] + [CH]=CO | 99.6
C-O: [CH]=COCC(=C)[N+](=O)[O-] + hydroxyl radical, [OH] | 108.2
C-H: [CH]=C(COC=CO)[N+](=O)[O-] + hydrogen atom, [H] | 114.3
C-H: C=C([CH]OC=CO)[N+](=O)[O-] + hydrogen atom, [H] | 83.1
C-H: C=C(CO[C]=CO)[N+](=O)[O-] + hydrogen atom, [H] | 111.3
C-H: C=C(COC=[C]O)[N+](=O)[O-] + hydrogen atom, [H] | 112.0
O-H: C=C(COC=C[O])[N+](=O)[O-] + hydrogen atom, [H] | 79.3
C-N: C=[C]COC=CO + O=[N+][O-] | 69.4

CCCNCC(C)(C)C

C-C: methyl radical, [CH3] + [CH2]CNCC(C)(C)C | 89.5
C-C: ethyl radical, [CH2]C + [CH2]NCC(C)(C)C | 81.1
C-N: [CH2]CC + CC(C)(C)C[NH] | 81.5
C-N: CCC[NH] + [CH2]C(C)(C)C | 82.8
C-C: [CH2]NCCC + tert-butyl radical, C[C](C)C | 79.2
C-C: CCCNC[C](C)C + methyl radical, [CH3] | 87.6
C-H: [CH2]CCNCC(C)(C)C + hydrogen atom, [H] | 101.3
C-H: C[CH]CNCC(C)(C)C + hydrogen atom, [H] | 98.9
C-H: CC[CH]NCC(C)(C)C + hydrogen atom, [H] | 91.7
N-H: CCC[N]CC(C)(C)C + hydrogen atom, [H] | 92.6
C-H: CCCN[CH]C(C)(C)C + hydrogen atom, [H] | 92.0
C-H: [CH2]C(C)(C)CNCCC + hydrogen atom, [H] | 102.5

[SiH3]c1ncccc1S

C-Si: [SiH3] + Sc1[c]nccc1 | 90.4
C-S: [SiH3]c1[c]cccn1 + sulfanyl radical, [SH] | 86.4
Si-H: [SiH2]c1ncccc1S + hydrogen atom, [H] | 90.0
C-H: [SiH3]c1n[c]ccc1S + hydrogen atom, [H] | 107.1
C-H: [SiH3]c1nc[c]cc1S + hydrogen atom, [H] | 112.6
C-H: [SiH3]c1ncc[c]c1S + hydrogen atom, [H] | 111.5
S-H: [SiH3]c1ncccc1[S] + hydrogen atom, [H] | 79.8